**Deprotonation enthalpies (calculated, gas phase, 298.15 K, machine-learned potential, ±2 kJ/mol)**

**C#CCC(=C)COC=CN(C)C**

{"ion_formed": "[C-]#CCC(=C)COC=CN(C)C", "atom": "C", "deprotonation_enthalpy_kj_per_mol": 1553}

**C#CCC=COCC(=C)C**

{"ion_formed": "[C-]#CCC=COCC(=C)C", "atom": "C", "deprotonation_enthalpy_kj_per_mol": 1581}

**C#CCC=COCC(=C)CC(C)=O**

{"ion_formed": "C#CCC=COCC(=C)[CH-]C(C)=O", "atom": "C", "deprotonation_enthalpy_kj_per_mol": 1454}
{"ion_formed": "C#CCC=COCC(=C)CC([CH2-])=O", "atom": "C", "deprotonation_enthalpy_kj_per_mol": 1498}
{"ion_formed": "[C-]#CCC=COCC(=C)CC(C)=O", "atom": "C", "deprotonation_enthalpy_kj_per_mol": 1565}

**C=C(Br)COC=COC(C)=O**

{"ion_formed": "C=C(Br)COC=COC([CH2-])=O", "atom": "C", "deprotonation_enthalpy_kj_per_mol": 1500}

**C=C(C#N)COC=CB(O)O**

{"ion_formed": "C=C(C#N)COC=CB([O-])O", "atom": "O", "deprotonation_enthalpy_kj_per_mol": 1471}

**C=C(C#N)COC=CC(N)=O**

{"ion_formed": "C=C(C#N)COC=CC([NH-])=O", "atom": "N", "deprotonation_enthalpy_kj_per_mol": 1485}